Calculated bonds broken and formed (isolated molecules, 298.15 K, bond dissociation enthalpies in kcal/mol, ±0.6 kcal/mol):

NC(=O)COC(=O)C(O)C1CC1 + N -> NC(=O)C(O)C1CC1 + NC(=O)CO; broken C-O in NC(=O)COC(=O)C(O)C1CC1 99.6, N-H in N 107.2; formed C-N in NC(=O)C(O)C1CC1 102.0, O-H in NC(=O)CO 105.7; ΔH 206.8 - 207.7 = -0.9 kcal/mol

CC(=O)NCOc1cccc(F)c1 + Cl -> CC(=O)NCOc1cc(F)ccc1Cl + [H][H]; broken C-H in CC(=O)NCOc1cccc(F)c1 114.6, Cl-H in Cl 103.0; formed C-Cl in CC(=O)NCOc1cc(F)ccc1Cl 96.3, H-H in [H][H] 104.1; ΔH 217.6 - 200.4 = 17.2 kcal/mol